**Isomers of C7H11N3O2, computed (gas phase, 298.15 K, ±0.5 kcal/mol)**

| isomer | ΔH relative to the lowest isomer listed (kcal/mol) |
| --- | --- |
| CC(=O)NCC(=O)N(C)CC#N | 0.0 |
| CO/C(CC#N)=N/CNC(C)=O | 13.9 |
| N#CC[C@@H](N)C(=O)NC[C@@H]1CO1 | 29.0 |
| C=COCCc1noc(NC)n1 | 49.6 |